Interaction energies, computed (gas phase, molecules kept rigid in the shapes that they have in contact, zero with the same shapes far apart, machine-learned potential, ±0.1 kcal/mol)

**C[C@@H](S)C=O and O=c1cccc[nH]1, S···H**

distance (Å)	interaction energy (kcal/mol)
2.09	-3.3
2.29	-6.7
2.49	-7.5
2.69	-7.1
2.89	-6.2
3.19	-4.8
3.49	-3.6
3.99	-2.2
4.49	-1.4
5.49	-0.6
6.49	-0.3
8.49	-0.1

**Cl/C=C/[C@@H]1CO1 and NC=O, O···H**

distance (Å)	interaction energy (kcal/mol)
1.57	-4.9
1.77	-9.6
1.97	-10.7
2.17	-10.1
2.37	-8.9
2.67	-7.0
2.97	-5.3
3.47	-3.4
3.97	-2.1
4.97	-0.9
5.97	-0.5
7.97	-0.2